**Isomers (computed, isolated molecules, 298.15 K)**

**C6H7ClS (±0.8 kJ/mol)**

isomer: enthalpy above the lowest of these (kJ/mol)
S[C@H]1C=C[C@@H](Cl)C=C1: 0.0
S[C@H]1C=C[C@H](Cl)C=C1: 0.2

**C11H11N5O4 (±1.3 kJ/mol)**

COC(=O)n1nc2c(n1)[C@@H](N)[C@H](C(=O)c1ccc[nH]1)O2: 0.0
COC(=O)n1nc2c(n1)[C@@H](N)[C@@H](C(=O)c1ccc[nH]1)O2: 1.9

**C8H11BBrN3O5 (±1.2 kJ/mol)**

C[C@@H](C=O)O[C@@H](Cc1nnc(O)nc1Br)B(O)O: 0.0
C[C@@H](C=O)O[C@H](Cc1nnc(O)nc1Br)B(O)O: 0.4

**C17H29N2O2PS2 (±1.4 kJ/mol)**

CNc1ccc(SC[C@@](C)([C@@H](S)O[C@H](C)C(C)=O)P(C)C)c(N)c1: 0.0
CNc1ccc(SC[C@@](C)([C@H](S)O[C@@H](C)C(C)=O)P(C)C)c(N)c1: 3.0
CNc1ccc(SC[C@@](C)([C@H](S)O[C@H](C)C(C)=O)P(C)C)c(N)c1: 4.3
CNc1ccc(SC[C@@](C)([C@@H](S)O[C@@H](C)C(C)=O)P(C)C)c(N)c1: 11.1

**C9H10OS (±0.9 kJ/mol)**

O/C(=C\S)Cc1ccccc1: 0.0
O/C(=C/S)Cc1ccccc1: 18.4

**C6H12BNO3S (±0.9 kJ/mol)**

NC(=O)[C@@H]1CC[C@H](B(O)O)CS1: 0.0
NC(=O)[C@@H]1CC[C@@H](B(O)O)CS1: 6.9

**C11H10FNO2 (±3 kJ/mol)**

COC(=O)C[C@@H](F)c1ccc(C#N)cc1: 0.0
N#Cc1ccc(CC(=O)OCCF)cc1: 8.5
CC(=O)[C@@H]1C(=O)N[C@H]1c1ccc(F)cc1: 23.2
CC(=O)NCC(=C=O)c1ccc(F)cc1: 39.8
N#Cc1ccc([C@@H](O)CC(=O)CF)cc1: 45.9
O=[N+]([O-])[C@@H]1CCC=C1c1ccc(F)cc1: 277.1
O=[N+]([O-])c1ccc(C2=CCC[C@@H]2F)cc1: 279.1
O=[N+]([O-])c1ccc([C@@H]2[C@H]3[C@H](CF)[C@@H]23)cc1: 469.6

**C13H15FO2 (±1.1 kJ/mol)**

C=C(CCO)CO/C=C\c1ccc(F)cc1: 0.0
C=C(CCO)CO/C=C/c1ccc(F)cc1: 6.1